Effects of one substituent, calculated (gas phase, 298.15 K, machine-learned potential, ±0.03 eV)

Bond dissociation enthalpy:

substituent: molecule, product, bond dissociation enthalpy (eV)
aminomethyl: COC(=O)CC(=O)c1cccc(CN)c1, [CH2]C(=O)OC + NCc1cccc([C]=O)c1, 3.412
amino: COC(=O)CC(=O)c1cccc(N)c1, [CH2]C(=O)OC + Nc1cccc([C]=O)c1, 3.420
ethynyl: C#Cc1cccc(C(=O)CC(=O)OC)c1, C#Cc1cccc([C]=O)c1 + [CH2]C(=O)OC, 3.422
dimethylamino: COC(=O)CC(=O)c1cccc(N(C)C)c1, [CH2]C(=O)OC + CN(C)c1cccc([C]=O)c1, 3.424
methoxy: COC(=O)CC(=O)c1cccc(OC)c1, [CH2]C(=O)OC + COc1cccc([C]=O)c1, 3.426
mercapto: COC(=O)CC(=O)c1cccc(S)c1, [CH2]C(=O)OC + O=[C]c1cccc(S)c1, 3.428
acetoxy: COC(=O)CC(=O)c1cccc(OC(C)=O)c1, [CH2]C(=O)OC + CC(=O)Oc1cccc([C]=O)c1, 3.429
hydroxy: COC(=O)CC(=O)c1cccc(O)c1, [CH2]C(=O)OC + O=[C]c1cccc(O)c1, 3.432
carboxy: COC(=O)CC(=O)c1cccc(C(=O)O)c1, [CH2]C(=O)OC + O=[C]c1cccc(C(=O)O)c1, 3.432
cyano: COC(=O)CC(=O)c1cccc(C#N)c1, [CH2]C(=O)OC + N#Cc1cccc([C]=O)c1, 3.436
vinyl: C=Cc1cccc(C(=O)CC(=O)OC)c1, C=Cc1cccc([C]=O)c1 + [CH2]C(=O)OC, 3.442
tert-butyl: COC(=O)CC(=O)c1cccc(C(C)(C)C)c1, [CH2]C(=O)OC + CC(C)(C)c1cccc([C]=O)c1, 3.442

Esterification with methanol with CO:

substituent: molecule, product, reaction enthalpy (eV)
2-hydroxyethyl: COCCC(CCO)C(=O)O, COCCC(CCO)C(=O)OC + O, -0.266
dihydroxyboryl: COCCC(B(O)O)C(=O)O, COCCC(B(O)O)C(=O)OC + O, -0.265
hydroxymethyl: COCCC(CO)C(=O)O, COCCC(CO)C(=O)OC + O, -0.263
trifluoromethyl: COCCC(C(=O)O)C(F)(F)F, COCCC(C(=O)OC)C(F)(F)F + O, -0.244
4-(trifluoromethyl)phenyl: COCCC(C(=O)O)c1ccc(C(F)(F)F)cc1, COCCC(C(=O)OC)c1ccc(C(F)(F)F)cc1 + O, -0.230
H: COCCCC(=O)O, COCCCC(=O)OC + O, -0.222